# Computed conformers (isolated molecules, atoms numbered as in the SMILES, hydrogens last, ±0.1 kcal/mol)

## O=C(O)C[SiH2]OCc1ccccc1

conformer	shape	ΔE (kcal/mol)
1	O1-C2-O3-H14 -7°; O1-C2-C4-Si5 109°; C2-C4-Si5-O6 -49°; C4-Si5-O6-C7 117°; Si5-O6-C7-C8 -73°	0.00
2	O1-C2-O3-H14 1°; O1-C2-C4-Si5 -88°; C2-C4-Si5-O6 -69°; C4-Si5-O6-C7 -83°; Si5-O6-C7-C8 54°	0.50
3	O1-C2-O3-H14 0°; O1-C2-C4-Si5 -81°; C2-C4-Si5-O6 -171°; C4-Si5-O6-C7 -82°; Si5-O6-C7-C8 62°	0.57
4	O1-C2-O3-H14 -1°; O1-C2-C4-Si5 -72°; C2-C4-Si5-O6 -59°; C4-Si5-O6-C7 71°; Si5-O6-C7-C8 65°	1.18

## O=C(O)[SiH2]OCCCO

conformer	shape	ΔE (kcal/mol)
1	O1-C2-O3-H10 0°; O1-C2-Si4-O5 -179°; C2-Si4-O5-C6 -70°; Si4-O5-C6-C7 157°; O5-C6-C7-C8 -61°	0.00
2	O1-C2-O3-H10 179°; O1-C2-Si4-O5 176°; C2-Si4-O5-C6 -67°; Si4-O5-C6-C7 153°; O5-C6-C7-C8 -52°; hydrogen bond O3-H···O9 1.81 Å	0.58
3	O1-C2-O3-H10 0°; O1-C2-Si4-O5 -14°; C2-Si4-O5-C6 66°; Si4-O5-C6-C7 164°; O5-C6-C7-C8 60°; hydrogen bond O9-H···O5 2.04 Å	1.19
4	O1-C2-O3-H10 0°; O1-C2-Si4-O5 169°; C2-Si4-O5-C6 70°; Si4-O5-C6-C7 163°; O5-C6-C7-C8 -62°	1.85
5	O1-C2-O3-H10 178°; O1-C2-Si4-O5 175°; C2-Si4-O5-C6 -88°; Si4-O5-C6-C7 90°; O5-C6-C7-C8 60°; hydrogen bond O3-H···O9 1.78 Å	2.22

## O=C(O)[SiH2]OCc1ccc(C(F)(F)F)cc1

conformer	shape	ΔE (kcal/mol)
1	O1-C2-O3-H17 0°; O1-C2-Si4-O5 -14°; C2-Si4-O5-C6 53°; Si4-O5-C6-C7 48°; O5-C6-C7-C8 -104°	0.00
2	O1-C2-O3-H17 0°; O1-C2-Si4-O5 -19°; C2-Si4-O5-C6 54°; Si4-O5-C6-C7 49°; O5-C6-C7-C8 -105°	0.00
3	O1-C2-O3-H17 -1°; O1-C2-Si4-O5 -17°; C2-Si4-O5-C6 62°; Si4-O5-C6-C7 168°; O5-C6-C7-C8 174°	0.98
4	O1-C2-O3-H17 -1°; O1-C2-Si4-O5 167°; C2-Si4-O5-C6 59°; Si4-O5-C6-C7 48°; O5-C6-C7-C8 -106°	0.98
5	O1-C2-O3-H17 0°; O1-C2-Si4-O5 48°; C2-Si4-O5-C6 -53°; Si4-O5-C6-C7 109°; O5-C6-C7-C8 -134°	1.53

## O=C(O)[SiH2]OCc1ccco1

conformer	shape	ΔE (kcal/mol)
1	O1-C2-O3-H12 0°; O1-C2-Si4-O5 -11°; C2-Si4-O5-C6 57°; Si4-O5-C6-C7 36°; O5-C6-C7-C8 -102°	0.00
2	O1-C2-O3-H12 1°; O1-C2-Si4-O5 -177°; C2-Si4-O5-C6 -59°; Si4-O5-C6-C7 -34°; O5-C6-C7-C8 102°	0.76
3	O1-C2-O3-H12 1°; O1-C2-Si4-O5 -168°; C2-Si4-O5-C6 54°; Si4-O5-C6-C7 42°; O5-C6-C7-C8 100°	1.20
4	O1-C2-O3-H12 1°; O1-C2-Si4-O5 25°; C2-Si4-O5-C6 -56°; Si4-O5-C6-C7 125°; O5-C6-C7-C8 -98°	2.02